Bonds broken and formed, calculated (isolated molecules, 298.15 K, bond dissociation enthalpies in kJ/mol, ±1.9 kJ/mol)

CNC(=O)CCOC + hydrogen, [H][H] → dimethyl ether, COC + N-methylacetamide, CNC(C)=O
Broken: C-C in CNC(=O)CCOC 355.2, H-H in hydrogen, [H][H] 435.4
Formed: C-H in dimethyl ether, COC 402.0, C-H in N-methylacetamide, CNC(C)=O 412.0
ΔH = 790.6 - 814.0 = -23.4 kJ/mol